Vibrations, calculated (gas phase, harmonic):

**C#Cc1cc(C(C)C)nc(Cc2ccccc2)n1, C16H16N2**

Frequencies (harmonic, cm-1): 13, 16, 32, 41, 100, 117, 141, 155, 167, 225, 240, 254, 286, 299, 312, 353, 387, 410, 441, 475, 487, 542, 553, 612, 628, 631, 658, 662, 692, 703, 716, 774, 804, 856, 858, 862, 893, 929, 934, 936, 978, 981, 981, 987, 1004, 1011, 1019, 1050, 1096, 1117, 1136, 1145, 1172, 1183, 1199, 1205, 1226, 1229, 1315, 1322, 1332, 1348, 1363, 1397, 1398, 1413, 1419, 1454, 1482, 1489, 1492, 1498, 1508, 1522, 1532, 1582, 1622, 1634, 1652, 2174, 3038, 3039, 3045, 3076, 3115, 3117, 3124, 3128, 3136, 3174, 3178, 3187, 3196, 3206, 3212, 3462
Zero-point energy: 7.581 eV
Entropy at 298.15 K (vibrations below 60 cm^-1 counted as 60): 544.2 J/(mol K)
Rotational constants (GHz): 0.520, 0.302, 0.219

**C=NC(=O)CCF, C4H6FNO**

Frequencies (harmonic, cm-1): 55, 67, 119, 244, 278, 364, 498, 522, 639, 732, 832, 895, 979, 1062, 1082, 1099, 1213, 1226, 1266, 1278, 1371, 1427, 1455, 1504, 1522, 1696, 1779, 3058, 3071, 3078, 3127, 3142, 3188
Zero-point energy: 2.720 eV
Entropy at 298.15 K (vibrations below 60 cm^-1 counted as 60): 361.3 J/(mol K)
Rotational constants (GHz): 3.737, 2.189, 1.721

**C#CCC=C=CCC(=C)C, C10H12**

Frequencies (harmonic, cm-1): 22, 36, 57, 102, 151, 180, 199, 215, 304, 325, 379, 413, 469, 514, 554, 571, 645, 655, 720, 740, 841, 865, 914, 916, 935, 958, 992, 1009, 1046, 1063, 1080, 1152, 1207, 1223, 1286, 1307, 1323, 1350, 1414, 1451, 1461, 1475, 1478, 1489, 1502, 1705, 2028, 2176, 3030, 3038, 3043, 3088, 3091, 3096, 3130, 3141, 3142, 3158, 3230, 3464
Zero-point energy: 4.993 eV
Entropy at 298.15 K (vibrations below 60 cm^-1 counted as 60): 447.4 J/(mol K)
Rotational constants (GHz): 2.709, 0.522, 0.474

**COCN(C(=O)O)[S@@](C)=O, C4H9NO4S**

Frequencies (harmonic, cm-1): 59, 72, 88, 115, 143, 184, 220, 247, 264, 299, 351, 386, 426, 475, 503, 547, 640, 694, 719, 783, 915, 948, 955, 979, 1108, 1149, 1157, 1184, 1195, 1229, 1258, 1325, 1360, 1413, 1460, 1463, 1470, 1480, 1500, 1503, 1516, 1780, 3012, 3045, 3074, 3078, 3149, 3154, 3156, 3167, 3797
Zero-point energy: 3.980 eV
Entropy at 298.15 K (vibrations below 60 cm^-1 counted as 60): 441.8 J/(mol K)
Rotational constants (GHz): 1.391, 1.089, 0.793